Computed proton affinities (gas phase, 298.15 K, ±0.6 kcal/mol):

C#Cc1ccc(C(C)C)cc1SC:

| ion formed | atom | proton affinity (kcal/mol) |
| --- | --- | --- |
| C#Cc1ccc(C(C)C)cc1[SH+]C | S | 207.4 |

C#Cc1ccc(C)cc1N(C)C:

| ion formed | atom | proton affinity (kcal/mol) |
| --- | --- | --- |
| C#Cc1ccc(C)cc1[NH+](C)C | N | 230.9 |